Conformers, computed (gas phase, atoms numbered as in the SMILES, hydrogens last, ±0.004 eV):

**COC(=O)NN[C@H]1C[C@H]2C[C@H]2C1**

conformer: shape | relative energy (eV)
1: C1-O2-C3-O4 1°; O2-C3-N5-N6 -170°; C3-N5-N6-C7 -87°; N5-N6-C7-C8 170° | 0.000
2: C1-O2-C3-O4 -1°; O2-C3-N5-N6 166°; C3-N5-N6-C7 102°; N5-N6-C7-C8 -53° | 0.020
3: C1-O2-C3-O4 -1°; O2-C3-N5-N6 168°; C3-N5-N6-C7 101°; N5-N6-C7-C8 178° | 0.025
4: C1-O2-C3-O4 3°; O2-C3-N5-N6 -14°; C3-N5-N6-C7 106°; N5-N6-C7-C8 -176° | 0.076
5: C1-O2-C3-O4 -2°; O2-C3-N5-N6 9°; C3-N5-N6-C7 -84°; N5-N6-C7-C8 171° | 0.080

**COC(=O)NN[C@@H]1C[C@H]2C[C@H]2C1**

1: C1-O2-C3-O4 0°; O2-C3-N5-N6 -170°; C3-N5-N6-C7 -87°; N5-N6-C7-C8 -74° | 0.000
2: C1-O2-C3-O4 2°; O2-C3-N5-N6 -165°; C3-N5-N6-C7 -102°; N5-N6-C7-C8 53° | 0.020
3: C1-O2-C3-O4 -1°; O2-C3-N5-N6 167°; C3-N5-N6-C7 102°; N5-N6-C7-C8 -63° | 0.023
4: C1-O2-C3-O4 2°; O2-C3-N5-N6 -10°; C3-N5-N6-C7 85°; N5-N6-C7-C8 -171° | 0.081
5: C1-O2-C3-O4 -1°; O2-C3-N5-N6 170°; C3-N5-N6-C7 85°; N5-N6-C7-C8 -175° | 0.089